Relaxed molecules, calculated positions (Å). Atoms in the order of the SMILES, hydrogens last

**C=C(C)/C=N/C(=O)COC**

Bonds of each atom but hydrogen, with their lengths:
C1: C2 1.34, H11 1.08, H12 1.09
C2: C1 1.34, C3 1.50, C4 1.45
C3: C2 1.50, H13 1.09, H14 1.09, H15 1.09
C4: C2 1.45, N5 1.28, H16 1.09
N5: C4 1.28, C6 1.41
C6: N5 1.41, O7 1.20, C8 1.52
O7: C6 1.20
C8: C6 1.52, O9 1.39, H17 1.09, H18 1.10
O9: C8 1.39, C10 1.41
C10: O9 1.41, H19 1.10, H20 1.09, H21 1.08

Angles: C1–C2–C3 124°, C1–C2–C4 118°, C3–C2–C4 118°, C2–C4–N5 122°, C4–N5–C6 116°, N5–C6–O7 124°, N5–C6–C8 111°, O7–C6–C8 124°, C6–C8–O9 114°, C8–O9–C10 113°

C4=N5 E: C2 and C6 on opposite sides

C1: at (-1.37, -3.07, 1.64)
C2: at (-0.60, -2.43, 0.75)
C3: at (0.24, -3.13, -0.27)
C4: at (-0.58, -0.98, 0.78)
N5: at (0.11, -0.29, -0.05)
C6: at (0.07, 1.11, 0.14)
O7: at (0.12, 1.65, 1.21)
C8: at (0.02, 1.85, -1.19)
O9: at (-0.12, 3.23, -1.07)
C10: at (1.07, 3.88, -0.67)
H11: at (-1.43, -4.15, 1.67)
H12: at (-1.96, -2.51, 2.36)
H13: at (1.29, -2.87, -0.14)
H14: at (-0.03, -2.81, -1.28)
H15: at (0.12, -4.21, -0.20)
H16: at (-1.17, -0.48, 1.55)
H17: at (-0.83, 1.47, -1.75)
H18: at (0.92, 1.57, -1.75)
H19: at (1.88, 3.67, -1.38)
H20: at (1.38, 3.57, 0.33)
H21: at (0.86, 4.94, -0.67)

**COC(=O)[C@H]1C(=O)NC(=O)[C@H]1F**

Bonds of each atom but hydrogen, with their lengths:
C1: O2 1.44, H13 1.09, H14 1.08, H15 1.08
O2: C1 1.44, C3 1.34
C3: O2 1.34, O4 1.20, C5 1.51
O4: C3 1.20
C5: C3 1.51, C6 1.53, C11 1.53, H16 1.09
C6: C5 1.53, O7 1.20, N8 1.38
O7: C6 1.20
N8: C6 1.38, C9 1.38, H17 1.01
C9: N8 1.38, O10 1.20, C11 1.52
O10: C9 1.20
C11: C5 1.53, C9 1.52, F12 1.37, H18 1.10
F12: C11 1.37

Angles: C1–O2–C3 114°, O2–C3–O4 125°, O2–C3–C5 110°, O4–C3–C5 125°, C3–C5–C6 110°, C3–C5–C11 111°, C6–C5–C11 103°, C5–C6–O7 127°, C5–C6–N8 107°, O7–C6–N8 126°, C6–N8–C9 115°, N8–C9–O10 127°, N8–C9–C11 106°, O10–C9–C11 127°, C5–C11–C9 105°, C5–C11–F12 114°, C9–C11–F12 111°

C1: at (-1.65, 2.12, -0.41)
O2: at (-0.70, 1.04, -0.33)
C3: at (-1.25, -0.17, -0.20)
O4: at (-2.43, -0.40, -0.19)
C5: at (-0.17, -1.22, -0.05)
C6: at (0.90, -1.03, -1.12)
O7: at (0.81, -1.29, -2.29)
N8: at (2.01, -0.49, -0.50)
C9: at (1.87, -0.29, 0.86)
O10: at (2.62, 0.31, 1.58)
C11: at (0.60, -1.03, 1.26)
F12: at (-0.10, -0.34, 2.21)
H13: at (-1.05, 3.02, -0.51)
H14: at (-2.25, 2.15, 0.49)
H15: at (-2.29, 1.98, -1.27)
H16: at (-0.64, -2.20, -0.15)
H17: at (2.81, -0.16, -1.02)
H18: at (0.89, -2.00, 1.68)

**O=C(/C=C/CO)COC(F)(F)F**

Bonds of each atom but hydrogen, with their lengths:
O1: C2 1.22
C2: O1 1.22, C3 1.47, C7 1.53
C3: C2 1.47, C4 1.34, H13 1.08
C4: C3 1.34, C5 1.50, H14 1.09
C5: C4 1.50, O6 1.40, H15 1.10, H16 1.09
O6: C5 1.40, H17 0.96
C7: C2 1.53, O8 1.43, H18 1.08, H19 1.09
O8: C7 1.43, C9 1.34
C9: O8 1.34, F10 1.33, F11 1.34, F12 1.32
F10: C9 1.33
F11: C9 1.34
F12: C9 1.32

Angles: O1–C2–C3 124°, O1–C2–C7 118°, C3–C2–C7 119°, C2–C3–C4 120°, C3–C4–C5 125°, C4–C5–O6 115°, C2–C7–O8 114°, C7–O8–C9 114°, O8–C9–F10 113°, O8–C9–F11 112°, O8–C9–F12 108°, F10–C9–F11 107°, F10–C9–F12 109°, F11–C9–F12 108°

C3=C4 E: C2 and C5 on opposite sides

O1: at (0.07, -0.52, 2.43)
C2: at (0.23, 0.10, 1.39)
C3: at (-0.71, 0.06, 0.26)
C4: at (-1.75, -0.78, 0.28)
C5: at (-2.77, -0.90, -0.81)
O6: at (-2.54, -0.07, -1.92)
C7: at (1.45, 1.01, 1.29)
O8: at (1.82, 1.34, -0.05)
C9: at (2.65, 0.46, -0.63)
F10: at (2.19, -0.79, -0.58)
F11: at (3.86, 0.45, -0.05)
F12: at (2.81, 0.81, -1.89)
H13: at (-0.54, 0.72, -0.58)
H14: at (-1.88, -1.42, 1.15)
H15: at (-2.84, -1.96, -1.10)
H16: at (-3.75, -0.62, -0.41)
H17: at (-1.75, -0.39, -2.37)
H18: at (2.27, 0.55, 1.83)
H19: at (1.20, 1.96, 1.76)

**CC(=O)NCN(C=O)C[N+](=O)[O-]**

Bonds of each atom but hydrogen, with their lengths:
C1: C2 1.50, H13 1.09, H14 1.09, H15 1.09
C2: C1 1.50, O3 1.22, N4 1.36
O3: C2 1.22
N4: C2 1.36, C5 1.44, H16 1.01
C5: N4 1.44, N6 1.45, H17 1.08, H18 1.09
N6: C5 1.45, C7 1.36, C9 1.41
C7: N6 1.36, O8 1.22, H19 1.09
O8: C7 1.22
C9: N6 1.41, N10 1.52, H20 1.09, H21 1.09
N10: C9 1.52, O11 1.22, O12 1.22
O11: N10 1.22
O12: N10 1.22

Angles: C1–C2–O3 122°, C1–C2–N4 117°, O3–C2–N4 121°, C2–N4–C5 120°, N4–C5–N6 113°, C5–N6–C7 118°, C5–N6–C9 121°, C7–N6–C9 121°, N6–C7–O8 123°, N6–C9–N10 113°, C9–N10–O11 119°, C9–N10–O12 115°, O11–N10–O12 126°

C1: at (2.58, 1.80, -1.06)
C2: at (1.62, 1.03, -0.20)
O3: at (1.97, 0.09, 0.49)
N4: at (0.33, 1.46, -0.19)
C5: at (-0.66, 0.73, 0.55)
N6: at (-0.98, -0.55, -0.05)
C7: at (-1.76, -0.55, -1.17)
O8: at (-2.14, 0.47, -1.71)
C9: at (-0.56, -1.76, 0.55)
N10: at (-1.43, -2.16, 1.73)
O11: at (-2.28, -1.38, 2.12)
O12: at (-1.18, -3.25, 2.22)
H13: at (2.09, 2.54, -1.69)
H14: at (3.12, 1.10, -1.69)
H15: at (3.30, 2.30, -0.42)
H16: at (0.01, 2.08, -0.92)
H17: at (-1.56, 1.32, 0.61)
H18: at (-0.28, 0.54, 1.55)
H19: at (-2.00, -1.55, -1.54)
H20: at (0.45, -1.67, 0.95)
H21: at (-0.62, -2.60, -0.14)

**NC/C=C/OCC(F)(F)F**

Bonds of each atom but hydrogen, with their lengths:
N1: C2 1.45, H11 1.02, H12 1.01
C2: N1 1.45, C3 1.51, H13 1.09, H14 1.10
C3: C2 1.51, C4 1.33, H15 1.07
C4: C3 1.33, O5 1.37, H16 1.08
O5: C4 1.37, C6 1.40
C6: O5 1.40, C7 1.51, H17 1.10, H18 1.10
C7: C6 1.51, F8 1.33, F9 1.34, F10 1.32
F8: C7 1.33
F9: C7 1.34
F10: C7 1.32

Angles: N1–C2–C3 112°, C2–C3–C4 122°, C3–C4–O5 127°, C4–O5–C6 116°, O5–C6–C7 108°, C6–C7–F8 112°, C6–C7–F9 109°, C6–C7–F10 112°, F8–C7–F9 108°, F8–C7–F10 108°, F9–C7–F10 108°

C3=C4 E: C2 and O5 on opposite sides

N1: at (-1.29, 0.95, -2.74)
C2: at (-1.34, 1.58, -1.43)
C3: at (-0.59, 0.79, -0.39)
C4: at (0.19, -0.24, -0.71)
O5: at (0.91, -1.02, 0.15)
C6: at (0.82, -0.68, 1.50)
C7: at (1.68, -1.64, 2.28)
F8: at (1.27, -2.90, 2.14)
F9: at (1.61, -1.33, 3.58)
F10: at (2.95, -1.58, 1.92)
H11: at (-1.85, 0.10, -2.74)
H12: at (-1.69, 1.56, -3.44)
H13: at (-0.89, 2.57, -1.52)
H14: at (-2.36, 1.74, -1.06)
H15: at (-0.72, 1.10, 0.63)
H16: at (0.34, -0.56, -1.73)
H17: at (-0.21, -0.76, 1.87)
H18: at (1.18, 0.34, 1.69)

**O=C(Br)/C=C\[C@H](O)c1ccco1**

Bonds of each atom but hydrogen, with their lengths:
O1: C2 1.19
C2: O1 1.19, Br3 1.97, C4 1.47
Br3: C2 1.97
C4: C2 1.47, C5 1.34, H13 1.08
C5: C4 1.34, C6 1.51, H14 1.09
C6: C5 1.51, O7 1.42, C8 1.48, H15 1.08
O7: C6 1.42, H16 0.96
C8: C6 1.48, C9 1.36, O12 1.37
C9: C8 1.36, C10 1.43, H17 1.08
C10: C9 1.43, C11 1.35, H18 1.08
C11: C10 1.35, O12 1.37, H19 1.07
O12: C8 1.37, C11 1.37

Angles: O1–C2–Br3 120°, O1–C2–C4 128°, Br3–C2–C4 111°, C2–C4–C5 122°, C4–C5–C6 128°, C5–C6–O7 109°, C5–C6–C8 110°, O7–C6–C8 112°, C6–C8–C9 134°, C6–C8–O12 115°, C9–C8–O12 111°, C8–C9–C10 106°, C9–C10–C11 106°, C10–C11–O12 110°, C8–O12–C11 107°

C6 [C@H]: H15, O7, C8 anticlockwise seen from C5
C4=C5 Z: C2 and C6 on the same side

O1: at (-0.16, -2.60, 0.07)
C2: at (0.98, -2.55, 0.39)
Br3: at (1.84, -4.11, 1.22)
C4: at (1.92, -1.43, 0.25)
C5: at (1.61, -0.32, -0.44)
C6: at (0.33, -0.02, -1.18)
O7: at (0.62, 0.77, -2.32)
C8: at (-0.64, 0.64, -0.27)
C9: at (-1.81, 0.26, 0.30)
C10: at (-2.24, 1.37, 1.10)
C11: at (-1.31, 2.34, 0.94)
O12: at (-0.31, 1.91, 0.11)
H13: at (2.88, -1.54, 0.73)
H14: at (2.36, 0.47, -0.49)
H15: at (-0.11, -0.94, -1.54)
H16: at (0.65, 1.69, -2.05)
H17: at (-2.29, -0.70, 0.18)
H18: at (-3.13, 1.44, 1.70)
H19: at (-1.20, 3.33, 1.32)